**Heats of reaction, computed (gas phase, 298.15 K, ±0.9 kcal/mol)**

reaction: type; reaction enthalpy (kcal/mol)
CSCNC(=O)c1cccc(OC(C)=O)c1 + ClCl (chlorine) → CSCNC(=O)c1cc(OC(C)=O)ccc1Cl + Cl (hydrogen chloride): chlorination of the aromatic ring; -26.4
CSCNC(=O)c1cccc(OC(C)=O)c1 + O[N+](=O)[O-] (nitric acid) → CSCNC(=O)c1ccc([N+](=O)[O-])c(OC(C)=O)c1 + O (water): nitration of the aromatic ring with nitric acid; -25.2
CSCNC(=O)c1cccc(OC(C)=O)c1 + C (methane) → CC(=O)Oc1cccc(C)c1 + CSCNC=O: exchange of groups with methane; 8.9
CSCNC(=O)c1cccc(OC(C)=O)c1 + ClCl (chlorine) → CSCNC(=O)c1cc(Cl)cc(OC(C)=O)c1 + Cl (hydrogen chloride): chlorination of the aromatic ring; -27.9